Computed bond strengths (gas phase, 298.15 K, ±0.5 kcal/mol):

CC#CCN(C)C(C)=O:

| bond | radicals formed | bond dissociation enthalpy (kcal/mol) |
| --- | --- | --- |
| C-C | [CH3] + [C]#CCN(C)C(C)=O | 125.5 |
| C-C | [C]#CC + [CH2]N(C)C(C)=O | 114.4 |
| C-N | [CH2]C#CC + C[N]C(C)=O | 76.6 |
| C-N | CC#CC[N]C(C)=O + [CH3] | 89.9 |
| C-N | CC#CC[N]C + C[C]=O | 91.2 |
| C-C | CC#CCN(C)[C]=O + [CH3] | 86.2 |
| C-H | [CH2]C#CCN(C)C(C)=O + [H] | 91.4 |
| C-H | CC#C[CH]N(C)C(C)=O + [H] | 81.1 |
| C-H | [CH2]N(CC#CC)C(C)=O + [H] | 92.9 |
| C-H | [CH2]C(=O)N(C)CC#CC + [H] | 99.0 |

CC(=O)N(C)CC#N:

| bond | radicals formed | bond dissociation enthalpy (kcal/mol) |
| --- | --- | --- |
| C-C | [CH3] + CN([C]=O)CC#N | 87.7 |
| C-N | C[C]=O + C[N]CC#N | 90.9 |
| C-N | CC(=O)[N]CC#N + [CH3] | 90.9 |
| C-N | C[N]C(C)=O + [CH2]C#N | 79.9 |
| C-C | [CH2]N(C)C(C)=O + [C]#N | 109.3 |
| C-H | [CH2]C(=O)N(C)CC#N + [H] | 99.2 |
| C-H | [CH2]N(CC#N)C(C)=O + [H] | 93.6 |
| C-H | CC(=O)N(C)[CH]C#N + [H] | 84.3 |

CC(=O)N(C)CC(F)F:

| bond | radicals formed | bond dissociation enthalpy (kcal/mol) |
| --- | --- | --- |
| C-C | [CH3] + CN([C]=O)CC(F)F | 87.5 |
| C-N | C[C]=O + C[N]CC(F)F | 91.0 |
| C-N | CC(=O)[N]CC(F)F + [CH3] | 90.3 |
| C-N | C[N]C(C)=O + [CH2]C(F)F | 91.5 |
| C-C | [CH2]N(C)C(C)=O + F[CH]F | 87.2 |
| C-F | CC(=O)N(C)C[CH]F + [F] | 121.6 |
| C-H | [CH2]C(=O)N(C)CC(F)F + [H] | 98.9 |
| C-H | [CH2]N(CC(F)F)C(C)=O + [H] | 94.8 |
| C-H | CC(=O)N(C)[CH]C(F)F + [H] | 94.8 |
| C-H | CC(=O)N(C)C[C](F)F + [H] | 103.1 |

CC(=O)N(C)CCCl:

| bond | radicals formed | bond dissociation enthalpy (kcal/mol) |
| --- | --- | --- |
| C-C | [CH3] + CN([C]=O)CCCl | 87.1 |
| C-N | C[C]=O + C[N]CCCl | 90.7 |
| C-N | CC(=O)[N]CCCl + [CH3] | 90.4 |
| C-N | C[N]C(C)=O + [CH2]CCl | 89.8 |
| C-C | [CH2]N(C)C(C)=O + [CH2]Cl | 81.0 |
| C-Cl | [CH2]CN(C)C(C)=O + [Cl] | 86.1 |
| C-H | [CH2]C(=O)N(C)CCCl + [H] | 98.7 |
| C-H | [CH2]N(CCCl)C(C)=O + [H] | 92.4 |
| C-H | CC(=O)N(C)[CH]CCl + [H] | 90.9 |
| C-H | CC(=O)N(C)C[CH]Cl + [H] | 98.6 |